Electron affinities of radicals, computed (gas phase, 298.15 K, ±0.02 eV):

radical: anion, electron affinity (eV)
- [O]c1cocc1-c1ccccc1: [O-]c1cocc1-c1ccccc1, 2.090
- [NH]c1cn[nH]c1C=NO: [NH-]c1cn[nH]c1C=NO, 1.702
- NC1=C(C=NO)[N]N=C1: Nc1cn[n-]c1C=NO, 2.488
- Nc1cn[nH]c1C=N[O]: Nc1cn[nH]c1C=N[O-], 2.356